Calculated geometry (isolated molecules, Å, at the energy minimum)

19
C5H10F3N
C 0.628 -1.241 -0.664
H 0.362 -0.644 1.939
C 1.402 1.549 0.318
C -1.747 -0.490 -0.598
F 1.780 1.051 1.506
H -1.704 -0.277 -1.666
H -0.901 -1.593 1.556
H 0.254 -2.265 -0.646
C 0.001 1.155 -0.071
C -0.374 -0.329 0.046
H -0.125 1.491 -1.100
N -0.533 -0.653 1.467
H 0.772 -0.948 -1.705
F 1.509 2.882 0.405
H 1.598 -1.226 -0.171
H -2.468 0.178 -0.131
F 2.318 1.148 -0.575
H -0.675 1.728 0.562
H -2.099 -1.515 -0.473

Structure: CC(C)(N)CC(F)(F)F

20
C5H12N2O
H 1.440 -0.960 0.861
H -1.096 -1.780 -1.770
H 0.226 0.393 -2.230
H 1.457 -0.429 -1.567
H -1.195 1.530 -0.043
H 1.508 2.724 1.327
H -0.120 -1.025 1.674
C 0.746 0.886 1.674
H 1.458 1.666 -0.065
C -0.215 -0.374 -0.382
H 0.264 -2.436 -0.848
C 0.485 -0.442 0.983
N 0.713 0.228 -1.357
C -1.455 0.507 -0.310
H -2.152 0.123 0.434
H -1.308 -2.227 -0.073
O 0.403 1.082 2.826
C -0.614 -1.791 -0.791
N 1.420 1.804 0.935
H -1.965 0.522 -1.275

Structure: CC(C)(N)CC(N)=O